Enthalpies of isomers, calculated (gas phase, 298.15 K)

C7H14N4O4 (±0.2 kcal/mol)

{"isomer": "COC(=O)OCNN[C@H]1CN[C@H]1C(N)=O", "enthalpy_above_the_lowest_of_these_kcal_per_mol": 0.6}
{"isomer": "COC(=O)OCNN[C@H]1CN[C@@H]1C(N)=O", "enthalpy_above_the_lowest_of_these_kcal_per_mol": 0.0}

C16H24O3S2 (±0.3 kcal/mol)

{"isomer": "C#CC[C@]1(C)CO[C@H]2S[C@@]2(SC)[C@@H]1OC[C@@H]1CCCCO1", "enthalpy_above_the_lowest_of_these_kcal_per_mol": 3.8}
{"isomer": "C#CC[C@]1(C)CO[C@@H]2S[C@]2(SC)[C@H]1OC[C@@H]1CCCCO1", "enthalpy_above_the_lowest_of_these_kcal_per_mol": 0.0}

C13H13NO (±0.2 kcal/mol)

{"isomer": "c1coc([C@H]2CC[C@@H]2c2ccncc2)c1", "enthalpy_above_the_lowest_of_these_kcal_per_mol": 0.0}
{"isomer": "c1coc([C@H]2CC[C@H]2c2ccncc2)c1", "enthalpy_above_the_lowest_of_these_kcal_per_mol": 1.5}

C9H10N2 (±0.2 kcal/mol)

{"isomer": "C=CC/N=C/c1ccncc1", "enthalpy_above_the_lowest_of_these_kcal_per_mol": 0.0}
{"isomer": "C=CC/N=C\\c1ccncc1", "enthalpy_above_the_lowest_of_these_kcal_per_mol": 5.1}

C7H9NO2 (±0.2 kcal/mol)

{"isomer": "C#C[C@H]1COC(=O)[C@H]1CN", "enthalpy_above_the_lowest_of_these_kcal_per_mol": 2.4}
{"isomer": "C#C[C@H]1COC(=O)[C@@H]1CN", "enthalpy_above_the_lowest_of_these_kcal_per_mol": 0.0}

C18H13N3O2S (±1 kcal/mol)

{"isomer": "O=[N+]([O-])c1ccc2ccccc2c1C#C[C@H]1CCc2scnc2N1", "enthalpy_above_the_lowest_of_these_kcal_per_mol": 93.2}
{"isomer": "O=S(=O)(Nc1cc2ccncc2cn1)c1cccc2ccccc12", "enthalpy_above_the_lowest_of_these_kcal_per_mol": 0.0}
{"isomer": "O=S(=O)(Nc1ccccc1)c1c2cnccc2cc2ccncc12", "enthalpy_above_the_lowest_of_these_kcal_per_mol": 16.9}